Geometry and vibrations, calculated (gas phase, Å, at the energy minimum):

CC(C)(C)c1nn[nH]c1/N=C(\S)[C@H]1OCCC[C@]1(O)C(F)F, C13H20F2N4O2S:

Harmonic vibrations (cm^-1): 18, 29, 39, 54, 72, 88, 98, 145, 150, 154, 188, 192, 210, 232, 237, 262, 264, 283, 287, 291, 301, 322, 330, 334, 351, 366, 375, 384, 415, 464, 466, 502, 516, 541, 575, 580, 588, 605, 663, 683, 713, 730, 768, 781, 811, 856, 876, 894, 925, 951, 958, 966, 967, 984, 1004, 1047, 1051, 1057, 1074, 1079, 1112, 1119, 1136, 1149, 1159, 1178, 1199, 1212, 1226, 1236, 1240, 1248, 1260, 1287, 1305, 1321, 1345, 1354, 1366, 1369, 1382, 1394, 1395, 1395, 1401, 1417, 1428, 1431, 1483, 1484, 1486, 1492, 1495, 1496, 1508, 1508, 1512, 1530, 1590, 1668, 2713, 2999, 3028, 3030, 3031, 3039, 3050, 3058, 3098, 3103, 3106, 3110, 3117, 3117, 3123, 3126, 3129, 3149, 3636, 3816
Zero-point energy: 885 kJ/mol
Entropy at 298.15 K (vibrations below 60 cm^-1 counted as 60): 641.2 J/(mol K)
Rotational constants (GHz): 0.421, 0.175, 0.150

42
CC(C)(C)c1nn[nH]c1/N=C(\S)[C@H]1OCCC[C@]1(O)C(F)F C13H20F2N4O2S
C 1.204 3.479 3.293
C 0.699 2.349 2.400
C -0.660 1.864 2.914
C 1.700 1.189 2.435
C 0.553 2.843 0.986
N 0.849 4.116 0.613
N 0.635 4.262 -0.668
N 0.182 3.094 -1.131
C 0.116 2.160 -0.138
N -0.245 0.833 -0.220
C -0.848 0.275 -1.198
S -1.466 1.088 -2.629
C -1.032 -1.229 -1.083
O -2.164 -1.607 -1.830
C -2.479 -2.988 -1.690
C -1.351 -3.847 -2.219
C -0.068 -3.508 -1.475
C 0.218 -2.006 -1.541
O 0.499 -1.579 -2.861
C 1.429 -1.666 -0.676
F 1.234 -2.065 0.603
F 2.500 -2.366 -1.156
H 0.514 4.322 3.291
H 1.304 3.109 4.314
H 2.172 3.845 2.956
H -0.558 1.497 3.937
H -1.386 2.677 2.911
H -1.043 1.054 2.295
H 1.823 0.838 3.461
H 2.674 1.512 2.066
H 1.353 0.355 1.828
H -0.000 2.994 -2.115
H -1.857 -0.037 -3.236
H -1.186 -1.440 -0.020
H -3.401 -3.135 -2.247
H -2.671 -3.208 -0.633
H -1.231 -3.657 -3.285
H -1.597 -4.901 -2.089
H 0.786 -4.047 -1.886
H -0.157 -3.797 -0.426
H 1.270 -2.062 -3.171
H 1.685 -0.611 -0.683

CC(C)(C)c1nn[nH]c1/N=C(\S)[C@H]1OCCC[C@@]1(O)C(F)F, C13H20F2N4O2S:

Harmonic vibrations (cm^-1): 18, 30, 36, 52, 53, 79, 105, 120, 146, 152, 196, 201, 220, 234, 240, 268, 287, 289, 310, 314, 321, 336, 346, 360, 388, 391, 415, 444, 455, 464, 487, 521, 539, 560, 580, 598, 612, 623, 636, 647, 696, 730, 763, 810, 856, 874, 877, 888, 935, 950, 958, 966, 974, 992, 1011, 1031, 1050, 1058, 1079, 1085, 1105, 1125, 1150, 1153, 1160, 1163, 1201, 1206, 1214, 1246, 1250, 1255, 1286, 1290, 1308, 1335, 1343, 1356, 1365, 1378, 1387, 1392, 1397, 1402, 1415, 1424, 1428, 1459, 1484, 1490, 1492, 1493, 1495, 1499, 1508, 1511, 1512, 1532, 1608, 1668, 2658, 2976, 2994, 3026, 3027, 3032, 3046, 3063, 3092, 3099, 3100, 3103, 3106, 3112, 3120, 3124, 3128, 3130, 3609, 3644
Zero-point energy: 887 kJ/mol
Entropy at 298.15 K (vibrations below 60 cm^-1 counted as 60): 635.2 J/(mol K)
Rotational constants (GHz): 0.517, 0.166, 0.154

42
CC(C)(C)c1nn[nH]c1/N=C(\S)[C@H]1OCCC[C@@]1(O)C(F)F C13H20F2N4O2S
C -1.684 2.423 -0.538
C -2.958 1.914 0.131
C -3.253 2.755 1.375
C -4.130 2.028 -0.848
C -2.814 0.473 0.540
N -3.835 -0.175 1.183
N -3.504 -1.407 1.425
N -2.264 -1.577 0.944
C -1.791 -0.436 0.387
N -0.531 -0.424 -0.215
C 0.510 -0.180 0.489
S 0.595 0.305 2.168
C 1.849 -0.328 -0.201
O 2.860 0.003 0.711
C 4.134 0.089 0.082
C 4.538 -1.249 -0.504
C 3.454 -1.751 -1.452
C 2.052 -1.722 -0.842
O 1.139 -1.907 -1.899
C 1.868 -2.914 0.101
F 2.692 -2.867 1.173
F 0.596 -2.967 0.596
H -1.830 3.456 -0.852
H -1.432 1.831 -1.418
H -0.836 2.398 0.149
H -3.395 3.799 1.093
H -2.426 2.703 2.085
H -4.154 2.400 1.872
H -3.933 1.454 -1.754
H -5.044 1.649 -0.394
H -4.283 3.072 -1.127
H -1.791 -2.461 1.028
H -0.739 0.332 2.320
H 1.849 0.374 -1.048
H 4.822 0.416 0.857
H 4.092 0.857 -0.700
H 5.477 -1.137 -1.047
H 4.706 -1.956 0.306
H 3.401 -1.107 -2.331
H 3.668 -2.759 -1.811
H 0.282 -1.564 -1.595
H 2.043 -3.842 -0.442

CC(C)(C)c1nnc2c(C(F)(F)F)cncc2n1, C11H11F3N4:

Harmonic vibrations (cm^-1): 33, 40, 64, 106, 115, 173, 184, 198, 230, 263, 274, 290, 303, 309, 328, 351, 355, 392, 424, 444, 509, 523, 526, 549, 569, 593, 659, 664, 692, 750, 753, 835, 853, 860, 935, 945, 955, 962, 970, 986, 998, 1045, 1052, 1065, 1141, 1189, 1208, 1217, 1242, 1246, 1260, 1300, 1332, 1356, 1368, 1397, 1405, 1418, 1430, 1461, 1484, 1491, 1496, 1501, 1507, 1509, 1530, 1573, 1628, 1639, 3034, 3036, 3043, 3109, 3111, 3122, 3128, 3131, 3134, 3179, 3223
Zero-point energy: 566 kJ/mol
Entropy at 298.15 K (vibrations below 60 cm^-1 counted as 60): 522.5 J/(mol K)
Rotational constants (GHz): 0.871, 0.253, 0.212

29
CC(C)(C)c1nnc2c(C(F)(F)F)cncc2n1 C11H11F3N4
C -3.088 -0.384 -0.720
C -2.072 0.758 -0.827
C -2.531 1.933 0.044
C -1.948 1.207 -2.277
C -0.742 0.269 -0.302
N -0.771 -0.161 1.011
N 0.303 -0.597 1.577
C 1.455 -0.620 0.840
C 2.672 -1.086 1.396
C 2.737 -1.573 2.818
F 3.976 -1.965 3.134
F 2.393 -0.618 3.681
F 1.930 -2.615 3.018
C 3.786 -1.084 0.599
N 3.796 -0.660 -0.698
C 2.675 -0.228 -1.215
C 1.456 -0.184 -0.486
N 0.322 0.273 -1.068
H -3.187 -0.722 0.310
H -2.788 -1.231 -1.338
H -4.060 -0.036 -1.069
H -1.819 2.758 -0.011
H -2.635 1.631 1.084
H -3.495 2.293 -0.314
H -1.619 0.391 -2.919
H -1.234 2.021 -2.381
H -2.922 1.552 -2.625
H 4.732 -1.433 0.982
H 2.677 0.109 -2.244

CC(C)(C)c1nnc[nH]1, C6H11N3:

Harmonic vibrations (cm^-1): 24, 144, 204, 221, 277, 277, 327, 336, 340, 428, 477, 528, 596, 677, 754, 839, 847, 950, 957, 966, 968, 1014, 1029, 1054, 1054, 1107, 1191, 1250, 1258, 1276, 1377, 1402, 1410, 1427, 1435, 1483, 1489, 1490, 1506, 1512, 1518, 1533, 1583, 3028, 3031, 3044, 3100, 3105, 3119, 3120, 3125, 3138, 3274, 3675
Zero-point energy: 450 kJ/mol
Entropy at 298.15 K (vibrations below 60 cm^-1 counted as 60): 384.4 J/(mol K)
Rotational constants (GHz): 3.155, 1.256, 1.117

20
CC(C)(C)c1nnc[nH]1 C6H11N3
C -1.473 0.754 0.610
C -0.577 -0.174 -0.217
C -1.146 -1.589 -0.196
C -0.506 0.332 -1.660
C 0.802 -0.190 0.374
N 1.445 -1.233 0.831
N 2.682 -0.805 1.286
C 2.737 0.480 1.085
N 1.583 0.924 0.513
H -1.113 1.784 0.591
H -1.515 0.426 1.648
H -2.484 0.748 0.205
H -2.148 -1.579 -0.625
H -0.521 -2.268 -0.771
H -1.201 -1.972 0.821
H -1.503 0.336 -2.100
H 0.135 -0.310 -2.264
H -0.115 1.350 -1.712
H 3.565 1.121 1.330
H 1.356 1.865 0.252